Reaction thermochemistry, computed (gas phase, 298.15 K, from a machine-learned potential, ±0.6 kcal/mol)

{"reaction": "COC(C#N)CN(C)C + methane, C ⇌ CCN(C)C + COCC#N", "type": "exchange of groups with methane", "heat_of_reaction_kcal_per_mol": 5.6, "delta_g_kcal_per_mol": 3.6}
{"reaction": "Oc1cnco1 + nitric acid, O[N+](=O)[O-] ⇌ O=[N+]([O-])c1ncoc1O + water, O", "type": "nitration of the aromatic ring with nitric acid", "heat_of_reaction_kcal_per_mol": -31.8, "delta_g_kcal_per_mol": -29.1}
{"reaction": "C#CCC=CP(=O)(O)O + water, O ⇌ C#CCC(O)CP(=O)(O)O", "type": "addition of water to the C=C bond", "heat_of_reaction_kcal_per_mol": -15.5, "delta_g_kcal_per_mol": -2.9}
{"reaction": "C=CCNCBr + ammonia, N ⇌ C=CCNCN + hydrogen bromide, Br", "type": "exchange of bromine for amino", "heat_of_reaction_kcal_per_mol": 8.7, "delta_g_kcal_per_mol": 9.2}